Calculated conformers (gas phase, atoms numbered as in the SMILES, hydrogens last, machine-learned potential, ±0.4 kJ/mol):

CO[C@H]1C[C@@H](C(C)=O)[C@H](COc2nn[nH]n2)c2ncncc21

conformer: shape | ΔE (kJ/mol)
- 1: C1-O2-C3-C4 74°; C4-C5-C6-C7 -100°; C5-C9-C10-O11 47°; C9-C10-O11-C12 79°; C10-O11-C12-N13 -174° | 0.0
- 2: C1-O2-C3-C4 72°; C4-C5-C6-C7 -85°; C5-C9-C10-O11 -58°; C9-C10-O11-C12 -178°; C10-O11-C12-N13 -177° | 1.7
- 3: C1-O2-C3-C4 71°; C4-C5-C6-C7 -87°; C5-C9-C10-O11 -59°; C9-C10-O11-C12 -176°; C10-O11-C12-N13 -2° | 2.7
- 4: C1-O2-C3-C4 73°; C4-C5-C6-C7 -65°; C5-C9-C10-O11 -61°; C9-C10-O11-C12 -177°; C10-O11-C12-N13 0° | 4.2
- 5: C1-O2-C3-C4 73°; C4-C5-C6-C7 -103°; C5-C9-C10-O11 49°; C9-C10-O11-C12 -176°; C10-O11-C12-N13 173° | 4.6

CO[C@H]1C[C@@H](C(C)=O)[C@@H](COc2nn[nH]n2)c2ncncc21

- 1: C1-O2-C3-C4 -58°; C4-C5-C6-C7 -10°; C5-C9-C10-O11 42°; C9-C10-O11-C12 88°; C10-O11-C12-N13 -167° | 0.0
- 2: C1-O2-C3-C4 67°; C4-C5-C6-C7 -167°; C5-C9-C10-O11 64°; C9-C10-O11-C12 -177°; C10-O11-C12-N13 0° | 1.0
- 3: C1-O2-C3-C4 -59°; C4-C5-C6-C7 -167°; C5-C9-C10-O11 68°; C9-C10-O11-C12 180°; C10-O11-C12-N13 179° | 1.1
- 4: C1-O2-C3-C4 71°; C4-C5-C6-C7 6°; C5-C9-C10-O11 -49°; C9-C10-O11-C12 -78°; C10-O11-C12-N13 -3° | 2.5
- 5: C1-O2-C3-C4 -58°; C4-C5-C6-C7 -166°; C5-C9-C10-O11 -64°; C9-C10-O11-C12 -81°; C10-O11-C12-N13 2° | 4.2

OCc1c[nH]nc1NCc1ccc(C#C[C@H]2CC[C@H]3N[C@H]3C2)cn1

- 1: H25-O1-C2-C3 -47°; O1-C2-C3-C4 -109°; N6-C7-N8-C9 -15°; C7-N8-C9-C10 -71°; N8-C9-C10-C11 129° | 0.0
- 2: H25-O1-C2-C3 -41°; O1-C2-C3-C4 -86°; N6-C7-N8-C9 125°; C7-N8-C9-C10 -53°; N8-C9-C10-C11 -81°; hydrogen bond O1-H···N24 1.95 Å | 0.2
- 3: H25-O1-C2-C3 -39°; O1-C2-C3-C4 -87°; N6-C7-N8-C9 125°; C7-N8-C9-C10 -53°; N8-C9-C10-C11 -80°; hydrogen bond O1-H···N24 1.94 Å | 0.4
- 4: H25-O1-C2-C3 -45°; O1-C2-C3-C4 -110°; N6-C7-N8-C9 -14°; C7-N8-C9-C10 -70°; N8-C9-C10-C11 129° | 7.0
- 5: H25-O1-C2-C3 -48°; O1-C2-C3-C4 -114°; N6-C7-N8-C9 -7°; C7-N8-C9-C10 81°; N8-C9-C10-C11 4° | 7.2

OCc1c[nH]nc1NCc1ccc(C#C[C@H]2CC[C@@H]3N[C@@H]3C2)cn1

- 1: H25-O1-C2-C3 -26°; O1-C2-C3-C4 137°; N6-C7-N8-C9 -43°; C7-N8-C9-C10 -58°; N8-C9-C10-C11 157°; hydrogen bond O1-H···N24 2.02 Å; hydrogen bond N8-H···O1 2.23 Å | 0.0
- 2: H25-O1-C2-C3 -27°; O1-C2-C3-C4 138°; N6-C7-N8-C9 -43°; C7-N8-C9-C10 -57°; N8-C9-C10-C11 154°; hydrogen bond O1-H···N24 2.02 Å; hydrogen bond N8-H···O1 2.22 Å | 0.1
- 3: H25-O1-C2-C3 52°; O1-C2-C3-C4 -127°; N6-C7-N8-C9 19°; C7-N8-C9-C10 69°; N8-C9-C10-C11 -117° | 5.3
- 4: H25-O1-C2-C3 52°; O1-C2-C3-C4 -127°; N6-C7-N8-C9 18°; C7-N8-C9-C10 70°; N8-C9-C10-C11 -117° | 5.5
- 5: H25-O1-C2-C3 56°; O1-C2-C3-C4 -125°; N6-C7-N8-C9 14°; C7-N8-C9-C10 -82°; N8-C9-C10-C11 -7° | 9.1

CC(C)[C@@H]1C=C[C@H](C)C=C1

- 1: C1-C2-C4-C5 60° | 0.0
- 2: C1-C2-C4-C5 -56° | 4.3